Distorted molecules, computed forces (eV/Å, ±0.009) and positions (Å). Atoms in the order of the SMILES, hydrogens last

## CC#CCC(=O)O/N=C/[SiH3]

Energy above the relaxed shape: 0.349 eV

19
forces, positions
C 1.390 -1.565 0.441 3.001 1.354 -3.464
C 1.785 0.850 -2.504 2.145 0.932 -2.351
C -1.768 -0.842 2.137 1.365 0.591 -1.535
C 0.084 1.832 0.030 0.473 0.174 -0.458
C 1.348 0.575 -3.000 -0.967 0.603 -0.705
O 0.294 -0.591 1.551 -1.332 1.195 -1.706
O -1.617 -0.581 1.553 -1.860 0.217 0.174
N -1.608 -0.005 1.485 -1.329 -0.496 1.291
C 1.137 0.413 -2.312 -2.290 -0.740 2.160
Si 0.091 -0.003 1.306 -1.806 -1.673 3.667
H -0.195 0.042 0.042 3.915 1.835 -3.105
H -0.855 1.011 -0.700 2.520 2.004 -4.131
H -0.407 0.444 0.661 3.353 0.496 -4.088
H -0.067 -1.502 0.062 0.526 -0.858 -0.276
H -0.001 0.055 -0.116 0.792 0.615 0.492
H 0.343 0.185 0.095 -3.328 -0.492 1.900
H 0.141 0.011 -0.064 -2.577 -2.934 3.699
H 0.249 -0.327 -0.617 -2.231 -0.877 4.889
H -0.346 -0.002 -0.049 -0.334 -1.886 3.674

## NC/C=C\C=C/c1ccc([N+](=O)[O-])cc1

Energy above the relaxed shape: 5.992 eV

27
forces, positions
N -2.172 5.517 2.794 -0.465 -3.283 4.016
C -7.569 -3.675 8.161 -0.824 -1.864 3.420
C 5.242 -1.153 3.874 0.028 -1.055 2.780
C 3.876 2.999 -9.243 -0.144 -0.797 1.577
C 5.002 7.675 -4.844 -1.173 -1.203 0.641
C -1.363 -3.096 5.210 -1.332 -0.618 -0.667
C 1.564 1.472 -4.140 -0.521 0.362 -1.235
C -3.326 -6.281 -1.886 -0.297 0.351 -2.619
C -1.963 -5.343 -6.492 0.435 1.173 -3.387
C 5.965 10.046 5.232 0.977 2.097 -2.783
N 2.991 0.787 4.919 1.805 3.174 -3.606
O -0.667 -0.275 -1.939 2.013 3.023 -4.759
O -2.749 -2.088 -1.981 2.526 4.004 -2.869
C -1.677 -0.387 -2.181 0.978 2.332 -1.355
C -0.394 1.319 4.854 0.143 1.444 -0.694
H 0.542 0.227 0.252 0.320 -3.246 4.631
H 1.578 -3.602 -4.647 -0.259 -3.775 3.275
H 1.610 -0.847 -0.795 -1.295 -1.293 4.352
H 0.817 -0.440 -1.367 -1.881 -1.973 3.108
H -0.447 1.258 -0.828 1.005 -1.118 3.317
H -3.048 -0.879 1.492 0.880 -0.337 0.997
H -5.645 -5.551 2.244 -1.820 -1.830 0.876
H 0.691 0.255 -0.652 -2.256 -0.995 -1.115
H 0.622 2.072 2.195 -0.714 -0.571 -3.306
H -0.734 0.359 1.556 0.660 0.979 -4.486
H 0.175 -0.589 0.127 1.316 3.294 -0.980
H 1.083 0.219 -1.916 -0.153 1.586 0.423

## N#Cc1ccc([C@@H](O)CCl)cc1

Energy above the relaxed shape: 1.792 eV

20
forces, positions
N 19.685 15.400 -4.710 3.965 2.909 -1.204
C -22.338 -17.479 5.350 3.177 2.293 -1.015
C 2.078 1.649 -0.517 1.957 1.341 -0.721
C 0.284 0.312 -0.118 2.143 0.182 0.032
C -0.085 -0.002 -0.010 1.066 -0.652 0.295
C -0.012 -0.005 0.000 -0.200 -0.336 -0.194
C 0.004 -0.015 -0.002 -1.394 -1.196 0.131
O 0.011 0.017 0.000 -0.951 -2.494 0.452
C 0.003 -0.021 -0.010 -2.142 -0.569 1.298
Cl 0.004 -0.001 0.002 -3.587 -1.544 1.696
C 0.025 -0.067 0.043 -0.377 0.819 -0.953
C 0.396 0.197 -0.021 0.692 1.661 -1.219
H -0.013 -0.021 0.006 3.128 -0.059 0.406
H 0.009 0.012 -0.010 1.200 -1.556 0.869
H 0.000 0.004 0.004 -2.062 -1.221 -0.736
H -0.009 -0.005 0.003 -1.716 -2.991 0.756
H 0.002 0.001 0.005 -1.513 -0.548 2.184
H -0.010 0.019 -0.001 -2.485 0.432 1.056
H -0.010 0.011 -0.005 -1.354 1.058 -1.350
H -0.021 -0.007 -0.005 0.558 2.555 -1.808

## CP(C)(=O)/C=C\Br

Energy above the relaxed shape: 6.492 eV

15
forces, positions
C -7.562 4.092 -4.066 1.219 0.948 -0.986
P 20.620 -11.898 8.345 -0.713 0.601 -0.254
C -10.180 6.214 -6.158 -0.129 0.795 1.660
O -13.767 11.776 -6.053 -1.586 1.463 -0.653
C -13.198 14.891 -4.008 -0.749 -1.186 -0.489
C 9.740 -15.844 3.524 -0.179 -2.151 -0.275
Br -0.280 0.572 -0.354 1.532 -2.357 0.723
H 2.325 -1.444 1.179 1.898 0.233 -0.758
H 1.122 -2.840 0.285 1.193 2.140 -0.884
H 1.269 0.110 2.600 0.885 0.843 -2.169
H 1.261 -0.158 0.847 -1.194 0.672 2.005
H 6.297 -5.187 3.246 0.533 0.263 2.022
H 0.508 -0.700 0.458 -0.012 1.897 1.615
H 2.438 -0.530 0.121 -1.899 -1.266 -0.853
H -0.594 0.946 0.035 -0.342 -3.215 -0.508

## CC(=O)NC(=O)CCF

Energy above the relaxed shape: 0.690 eV

17
forces, positions
C 3.220 2.321 -1.205 1.591 -2.210 0.457
C -2.177 0.423 1.075 1.587 -1.082 -0.567
O 0.883 -0.144 -0.621 2.234 -1.013 -1.565
N -1.062 -0.105 1.775 0.620 -0.041 -0.353
C 0.802 -3.185 2.034 -0.326 0.165 0.685
O 0.219 2.537 -2.740 -0.451 -0.665 1.640
C 1.839 -2.278 -1.410 -1.163 1.454 0.637
C 0.160 -1.581 0.010 -1.859 1.618 -0.693
F 0.397 -0.124 -0.458 -0.940 1.950 -1.666
H -2.174 -1.234 0.331 0.682 -2.676 0.456
H -0.044 -0.685 0.143 2.418 -2.801 0.093
H -0.385 -0.196 0.345 1.877 -1.770 1.404
H 0.353 0.509 -0.950 0.554 0.653 -1.055
H -0.147 0.939 -0.026 -0.428 2.206 0.854
H -1.148 0.203 1.197 -1.839 1.302 1.417
H -1.558 1.221 -0.113 -2.471 2.454 -0.595
H 0.822 1.378 0.611 -2.431 0.685 -1.036

## C=C(/C=C/c1ccc(C(F)(F)F)cc1)[S@@](C)=O

Energy above the relaxed shape: 0.164 eV

28
forces, positions
C 0.005 0.005 -0.012 1.023 2.832 -3.002
C 0.133 0.011 0.035 0.154 2.046 -2.357
C 2.315 0.251 0.835 0.518 1.128 -1.291
C 0.137 0.016 0.051 -0.286 0.190 -0.760
C 0.025 -0.025 0.037 0.074 -0.741 0.310
C -0.030 -0.019 0.013 1.375 -0.859 0.813
C -0.008 0.004 -0.013 1.665 -1.748 1.836
C -0.015 0.000 -0.002 0.654 -2.538 2.374
C 0.004 -0.003 0.002 0.960 -3.535 3.451
F -0.002 0.001 -0.002 -0.013 -3.588 4.368
F -0.006 0.001 -0.003 2.098 -3.252 4.092
F 0.002 0.002 -0.001 1.089 -4.774 2.955
C 0.025 0.004 0.002 -0.644 -2.443 1.884
C 0.006 -0.002 -0.001 -0.925 -1.552 0.859
S -0.006 0.002 0.001 -1.553 2.109 -2.931
C -0.029 0.000 -0.009 -2.176 3.037 -1.520
O -0.002 -0.010 0.008 -1.587 3.039 -4.080
H -0.022 -0.002 -0.001 2.071 2.829 -2.732
H 0.000 -0.002 0.001 0.682 3.465 -3.810
H -2.550 -0.257 -0.935 1.635 1.248 -0.890
H -0.001 0.023 -0.018 -1.297 0.084 -1.141
H 0.011 -0.004 0.000 2.173 -0.259 0.402
H -0.006 -0.002 0.003 2.673 -1.829 2.215
H -0.005 -0.001 -0.004 -1.427 -3.056 2.305
H 0.002 0.003 -0.002 -1.935 -1.478 0.479
H 0.003 -0.001 0.007 -2.006 2.479 -0.602
H 0.008 -0.005 0.003 -3.241 3.183 -1.688
H 0.008 0.010 0.002 -1.658 3.993 -1.502

## CNC(=O)CC#N

Energy above the relaxed shape: 0.694 eV

13
forces, positions
C -0.376 -2.575 -0.986 0.580 -1.926 0.333
N -5.557 -1.783 -0.434 0.488 -0.537 0.112
C -0.786 1.541 1.632 -0.760 -0.028 -0.101
O 1.540 -0.120 -0.568 -1.857 -0.571 0.017
C 0.293 -0.882 1.006 -0.809 1.541 -0.273
C 5.254 1.953 -1.000 0.484 2.182 -0.280
N -4.688 -1.824 0.556 1.608 2.622 -0.372
H 1.262 1.080 0.240 -0.438 -2.425 0.186
H -0.290 0.552 0.941 1.237 -2.436 -0.424
H 0.386 -0.287 0.221 0.876 -2.129 1.349
H 3.672 2.391 -0.392 1.188 0.067 0.015
H -0.175 -0.657 -0.529 -1.364 2.014 0.557
H -0.536 0.614 -0.687 -1.302 1.650 -1.208

## FC[C@H]1CC[C@@H](OC(F)(F)F)CC1

Energy above the relaxed shape: 0.334 eV

25
forces, positions
F 0.069 -0.287 -1.405 -2.664 -0.199 2.815
C -0.666 1.484 1.677 -2.524 -0.563 1.418
C 0.645 -0.482 0.493 -1.470 0.277 0.771
C -0.615 0.225 -0.794 -0.094 0.049 1.460
C 0.419 0.088 -0.133 0.974 0.875 0.757
C 1.166 -0.596 1.354 1.023 0.562 -0.752
O -1.670 -0.225 -0.021 1.476 -0.821 -0.872
C -0.422 1.081 -1.231 2.684 -1.033 -1.330
F 0.330 -1.005 -0.222 2.896 -2.312 -1.379
F 1.653 0.536 1.237 3.582 -0.456 -0.588
F -0.324 -0.517 0.138 2.892 -0.494 -2.571
C -0.872 -1.688 -0.745 -0.292 0.720 -1.410
C 1.091 1.357 -0.571 -1.413 -0.115 -0.693
H 0.354 -1.255 -0.064 -2.264 -1.584 1.425
H -0.055 0.071 0.059 -3.502 -0.433 0.961
H -0.138 0.157 0.119 -1.729 1.331 0.839
H -0.089 0.017 0.311 -0.148 0.332 2.500
H 0.061 0.090 0.007 0.143 -1.018 1.407
H 0.213 -0.510 0.028 0.740 1.955 0.864
H -0.618 0.310 -0.372 1.970 0.669 1.207
H 0.248 0.555 -0.329 1.784 1.156 -1.217
H -0.041 0.096 0.658 -0.223 0.449 -2.486
H -0.538 1.067 0.031 -0.502 1.758 -1.361
H -0.281 -0.090 -0.119 -2.353 0.105 -1.181
H 0.076 -0.478 -0.108 -1.193 -1.164 -0.793